Enthalpies of homolysis (calculated, isolated molecules, 298.15 K, some bonds left out, machine-learned potential, ±0.5 kcal/mol):

O=[N+]([O-])C1CCCC([N+](=O)[O-])N1

| bond | radicals formed | enthalpy of homolysis (kcal/mol) |
| --- | --- | --- |
| C-H | O=[N+]([O-])C1C[CH]CC([N+](=O)[O-])N1 + [H] (hydrogen atom) | 99.6 |
| N-H | O=[N+]([O-])C1CCCC([N+](=O)[O-])[N]1 + [H] (hydrogen atom) | 102.9 |
| C-N | O=[N+][O-] + O=[N+]([O-])C1CCC[CH]N1 | 56.1 |

O=C(O)CC(=O)B(O)O

| bond | radicals formed | enthalpy of homolysis (kcal/mol) |
| --- | --- | --- |
| C-O | O=[C]CC(=O)B(O)O + [OH] (hydroxyl radical) | 109.0 |
| C-C | O=[C]O + [CH2]C(=O)B(O)O | 83.0 |
| C-C | [CH2]C(=O)O + O=[C]B(O)O | 74.4 |
| C-B | O=[C]CC(=O)O + O[B]O | 93.6 |
| B-O | O=C(O)CC(=O)[B]O + [OH] (hydroxyl radical) | 151.2 |
| O-H | [O]C(=O)CC(=O)B(O)O + [H] (hydrogen atom) | 110.6 |
| C-H | O=C(O)[CH]C(=O)B(O)O + [H] (hydrogen atom) | 90.3 |
| O-H | [O]B(O)C(=O)CC(=O)O + [H] (hydrogen atom) | 110.1 |

CC(=O)OC(=S)CCO

| bond | radicals formed | enthalpy of homolysis (kcal/mol) |
| --- | --- | --- |
| C-C | [CH3] (methyl radical) + O=[C]OC(=S)CCO | 92.6 |
| C-O | C[C]=O (acetyl radical) + [O]C(=S)CCO | 64.1 |
| C-O | CC([O])=O + OCC[C]=S | 83.9 |
| C-C | CC(=O)O[C]=S + [CH2]CO | 88.9 |
| C-C | [CH2]C(=S)OC(C)=O + [CH2]O | 72.8 |
| C-O | [CH2]CC(=S)OC(C)=O + [OH] (hydroxyl radical) | 96.7 |
| C-H | [CH2]C(=O)OC(=S)CCO + [H] (hydrogen atom) | 98.6 |
| C-H | CC(=O)OC(=S)[CH]CO + [H] (hydrogen atom) | 85.6 |
| C-H | CC(=O)OC(=S)C[CH]O + [H] (hydrogen atom) | 95.9 |
| O-H | CC(=O)OC(=S)CC[O] + [H] (hydrogen atom) | 107.0 |

CSc1ccc2ccc(C=O)cc2n1

| bond | radicals formed | enthalpy of homolysis (kcal/mol) |
| --- | --- | --- |
| C-S | [CH3] (methyl radical) + O=Cc1ccc2ccc([S])nc2c1 | 75.8 |
| C-S | C[S] + O=Cc1ccc2cc[c]nc2c1 | 85.1 |
| C-C | CSc1ccc2cc[c]cc2n1 + [CH]=O (formyl radical) | 99.3 |
| C-H | [CH2]Sc1ccc2ccc(C=O)cc2n1 + [H] (hydrogen atom) | 94.8 |
| C-H | CSc1[c]cc2ccc(C=O)cc2n1 + [H] (hydrogen atom) | 113.7 |
| C-H | CSc1c[c]c2ccc(C=O)cc2n1 + [H] (hydrogen atom) | 112.8 |
| C-H | CSc1ccc2[c]cc(C=O)cc2n1 + [H] (hydrogen atom) | 112.9 |
| C-H | CSc1ccc2c[c]c(C=O)cc2n1 + [H] (hydrogen atom) | 114.9 |
| C-H | CSc1ccc2ccc([C]=O)cc2n1 + [H] (hydrogen atom) | 91.3 |
| C-H | CSc1ccc2ccc(C=O)[c]c2n1 + [H] (hydrogen atom) | 115.5 |

C=CC(Cc1ccccc1)NC=CCC(C)=O

| bond | radicals formed | enthalpy of homolysis (kcal/mol) |
| --- | --- | --- |
| C-C | [CH]=C (vinyl radical) + CC(=O)CC=CN[CH]Cc1ccccc1 | 91.5 |
| C-C | C=C[CH]NC=CCC(C)=O + [CH2]c1ccccc1 (benzyl radical) | 54.7 |
| C-C | [CH2]C(C=C)NC=CCC(C)=O + [c]1ccccc1 (phenyl radical) | 103.9 |
| C-N | C=C[CH]Cc1ccccc1 + CC(=O)CC=C[NH] | 57.9 |
| C-N | C=CC([NH])Cc1ccccc1 + [CH]=CCC(C)=O | 102.2 |
| C-C | [CH]=CNC(C=C)Cc1ccccc1 + [CH2]C(C)=O | 97.7 |
| C-C | [CH2]C=CNC(C=C)Cc1ccccc1 + C[C]=O (acetyl radical) | 67.3 |
| C-C | C=CC(Cc1ccccc1)NC=CC[C]=O + [CH3] (methyl radical) | 85.6 |
| C-H | [CH]=CC(Cc1ccccc1)NC=CCC(C)=O + [H] (hydrogen atom) | 111.2 |
| C-H | C=[C]C(Cc1ccccc1)NC=CCC(C)=O + [H] (hydrogen atom) | 109.3 |
| C-H | C=C[C](Cc1ccccc1)NC=CCC(C)=O + [H] (hydrogen atom) | 76.9 |
| C-H | C=CC([CH]c1ccccc1)NC=CCC(C)=O + [H] (hydrogen atom) | 89.4 |
| C-H | C=CC(Cc1[c]cccc1)NC=CCC(C)=O + [H] (hydrogen atom) | 112.7 |
| C-H | C=CC(Cc1c[c]ccc1)NC=CCC(C)=O + [H] (hydrogen atom) | 112.5 |
| C-H | C=CC(Cc1cc[c]cc1)NC=CCC(C)=O + [H] (hydrogen atom) | 112.8 |
| N-H | C=CC(Cc1ccccc1)[N]C=CCC(C)=O + [H] (hydrogen atom) | 85.8 |
| C-H | C=CC(Cc1ccccc1)N[C]=CCC(C)=O + [H] (hydrogen atom) | 106.4 |
| C-H | C=CC(Cc1ccccc1)NC=[C]CC(C)=O + [H] (hydrogen atom) | 112.3 |
| C-H | C=CC(Cc1ccccc1)NC=C[CH]C(C)=O + [H] (hydrogen atom) | 75.2 |
| C-H | [CH2]C(=O)CC=CNC(C=C)Cc1ccccc1 + [H] (hydrogen atom) | 95.9 |

CC(=O)Oc1cccc(CCF)c1

| bond | radicals formed | enthalpy of homolysis (kcal/mol) |
| --- | --- | --- |
| C-C | [CH3] (methyl radical) + O=[C]Oc1cccc(CCF)c1 | 93.4 |
| C-O | C[C]=O (acetyl radical) + [O]c1cccc(CCF)c1 | 76.4 |
| C-O | CC([O])=O + FCCc1c[c]ccc1 | 100.1 |
| C-C | CC(=O)Oc1c[c]ccc1 + [CH2]CF | 104.1 |
| C-C | [CH2]c1cccc(OC(C)=O)c1 + [CH2]F | 80.2 |
| C-F | [CH2]Cc1cccc(OC(C)=O)c1 + [F] (fluorine atom) | 113.4 |
| C-H | [CH2]C(=O)Oc1cccc(CCF)c1 + [H] (hydrogen atom) | 98.5 |
| C-H | CC(=O)Oc1[c]ccc(CCF)c1 + [H] (hydrogen atom) | 114.2 |
| C-H | CC(=O)Oc1c[c]cc(CCF)c1 + [H] (hydrogen atom) | 113.0 |
| C-H | CC(=O)Oc1cc[c]c(CCF)c1 + [H] (hydrogen atom) | 113.4 |
| C-H | CC(=O)Oc1cccc([CH]CF)c1 + [H] (hydrogen atom) | 89.9 |
| C-H | CC(=O)Oc1cccc(C[CH]F)c1 + [H] (hydrogen atom) | 100.1 |
| C-H | CC(=O)Oc1[c]c(CCF)ccc1 + [H] (hydrogen atom) | 113.5 |

Brc1cccnn1

| bond | radicals formed | enthalpy of homolysis (kcal/mol) |
| --- | --- | --- |
| C-Br | [Br] (bromine atom) + [c]1cccnn1 | 77.4 |
| C-H | Brc1[c]ccnn1 + [H] (hydrogen atom) | 112.5 |
| C-H | Brc1c[c]cnn1 + [H] (hydrogen atom) | 111.7 |
| C-H | Brc1cc[c]nn1 + [H] (hydrogen atom) | 109.6 |